Geometry, calculated (isolated molecules, Å, at the energy minimum):

**CC(=O)C/C(C)=C\Oc1ccccc1, C12H14O2**

28
CC(=O)C/C(C)=C\Oc1ccccc1 C12H14O2
H 3.6913 -1.4158 -2.4144
C 3.3869 -1.9992 0.9058
O 0.3215 -0.1360 0.3744
H -0.9500 2.9346 -1.7673
C 2.1820 -1.3528 1.1387
C 3.2751 -1.3962 -1.4172
H -3.1908 0.0249 -1.0688
C -1.7917 2.2832 -1.5387
O -4.0575 1.4637 0.8336
C -3.0971 0.7323 0.9348
C -2.4320 0.1334 -0.2949
H 3.8975 -2.4839 1.7258
C -1.3577 1.0802 -0.7603
H 1.5314 -0.2840 -2.0185
C -0.0758 0.8947 -0.4448
C 2.0614 -0.7483 -1.1997
C 3.9414 -2.0213 -0.3719
H 4.8809 -2.5240 -0.5485
H 1.7381 -1.3219 2.1233
C -2.4680 0.4009 2.2609
H 0.7141 1.5651 -0.7611
H -2.6380 -0.6555 2.4754
H -2.5333 2.8537 -0.9782
H -1.3891 0.5449 2.2126
H -2.2626 1.9820 -2.4755
H -2.9063 1.0089 3.0457
C 1.5264 -0.7280 0.0826
H -1.9982 -0.8357 -0.0539

Rotational constants (GHz): 1.648, 0.321, 0.279

**NC(=O)[C@@H]1CC[C@@H](Nc2ccccc2C(=O)NC2CC2)CC1, C17H23N3O2**

45
NC(=O)[C@@H]1CC[C@@H](Nc2ccccc2C(=O)NC2CC2)CC1 C17H23N3O2
H 5.3886 -3.1022 1.7490
O 5.1779 -3.0863 -1.3993
H 3.7426 -0.8417 -1.5332
C -4.6125 1.5110 3.0639
N -0.1927 -0.2035 -0.4434
H 2.1273 0.0635 0.9121
C 0.0619 1.5146 -2.1303
C -5.8056 1.7876 2.1892
H 2.5244 -3.1029 -1.4717
C -2.5397 1.0761 0.5936
C -0.6081 0.9626 -1.0207
C -1.4880 3.3638 -2.2353
C -2.1684 2.8248 -1.1569
H -0.6095 -0.3790 0.4615
C 2.2687 -0.0441 -0.1679
C -1.7665 1.6326 -0.5473
H -1.8109 4.2933 -2.6794
O -2.0576 0.3174 1.4307
H -4.7328 0.8439 3.9025
C 1.0799 -0.8313 -0.7215
H 0.8959 -2.1598 0.9451
H 0.9376 1.0210 -2.5232
H -3.8988 2.3081 3.1996
H -6.7430 1.3116 2.4299
N 5.6405 -3.2875 0.7987
H 2.3602 -3.9538 0.0547
H -3.0161 3.3608 -0.7517
C 3.5796 -2.1698 0.1321
C 2.3824 -2.9611 -0.3984
H 0.1750 3.0825 -3.5663
H -5.8866 2.7746 1.7592
H 3.5015 -2.0969 1.2221
C 3.5836 -0.7578 -0.4556
H 2.2812 0.9627 -0.5869
H 1.1937 -0.9267 -1.8063
H -4.8675 -0.1479 1.6311
C 1.0687 -2.2363 -0.1339
H 4.4219 -0.1862 -0.0532
H -4.2804 1.8320 -0.1466
C -0.3730 2.6863 -2.7224
C -4.6909 0.9174 1.6944
H 6.5055 -3.7544 0.5968
N -3.8462 1.4620 0.6796
C 4.8634 -2.8836 -0.2413
H 0.2332 -2.7974 -0.5533

Rotational constants (GHz): 0.542, 0.114, 0.099

**C1=C(Cc2ccccc2)[C@H]1c1cccs1, C14H12S**

27
C1=C(Cc2ccccc2)[C@H]1c1cccs1 C14H12S
H 0.1799 0.7222 -3.0439
C -1.7842 1.4650 -0.6199
C -1.1443 -0.3358 2.8093
C 2.4576 0.2307 -0.6918
H -0.4445 -1.2959 -1.5208
H 3.9618 -0.5905 0.5973
C 1.0593 -2.1238 -0.2358
C 1.2187 0.0417 -1.2960
C 2.2978 -1.9269 0.3677
H 1.3348 1.8871 -2.3933
C -2.2814 -0.8772 2.2848
C 0.5894 1.1400 -2.1216
C 0.5265 -1.1468 -1.0663
C -1.7564 0.6811 0.6356
C -2.6319 -0.2910 1.0360
H -1.0473 3.8053 -0.4281
H -2.8453 -1.6599 2.7684
C -0.5077 1.7806 -1.3604
H -0.6540 -0.5832 3.7353
S -0.4955 0.8833 1.7933
H 2.7129 -2.6861 1.0152
C 2.9986 -0.7502 0.1334
H 0.5061 -3.0346 -0.0546
C -1.0574 2.7786 -0.7442
H -3.4948 -0.5755 0.4517
H -2.6974 1.3091 -1.1909
H 2.9987 1.1528 -0.8604

Rotational constants (GHz): 0.768, 0.548, 0.400

**C[Si](C)(C)[C@H]1CSC[C@@H]2CN(C(N)=O)S[C@]21OC(F)(F)F, C11H19F3N2O2S2Si**

40
C[Si](C)(C)[C@H]1CSC[C@@H]2CN(C(N)=O)S[C@]21OC(F)(F)F C11H19F3N2O2S2Si
C 1.4719 -2.2256 0.4608
C 1.5654 0.0779 1.9124
O 0.3269 -1.7046 -4.4825
F 1.9370 1.3009 -2.8338
H 2.4556 -2.0345 0.0343
H 1.2636 -2.1145 -2.2373
C 0.4512 0.6514 1.0199
H -0.5108 1.2395 -3.8989
H -1.8428 -1.7072 2.0956
H -0.5680 -1.7083 0.1610
C -0.1438 -0.7680 -3.8674
C 0.3838 -1.5248 -0.3335
N -0.4037 -0.8837 -2.5085
C 0.2813 -1.9686 -1.7887
S 1.4330 -1.7032 2.1930
C -2.1842 2.1838 1.2000
C -0.9376 0.9937 3.6908
F 1.7401 2.4194 -1.0127
S -0.7526 0.4661 -1.5118
F 3.5837 1.4003 -1.4636
H -0.1936 0.4980 -5.3943
C -2.3371 -0.8194 1.7016
N -0.5467 0.4036 -4.4580
H -2.6318 -1.0029 0.6683
H -1.5922 3.0954 1.2973
Si -1.2671 0.7002 1.8746
H 0.6760 1.7156 0.8943
H -3.2500 -0.6604 2.2804
H -3.1085 2.3294 1.7624
H 1.5302 0.5316 2.9004
H 2.5463 0.2888 1.4866
C 0.5523 0.0023 -0.3559
H -0.2783 -2.8979 -1.8776
H -0.4633 0.1319 4.1617
H -2.4555 2.0656 0.1511
C 2.2632 1.3079 -1.5381
O 1.8933 0.1834 -0.9114
H -0.3050 1.8672 3.8569
H -1.8838 1.1716 4.2050
H 1.3019 -3.3018 0.4653

Rotational constants (GHz): 0.353, 0.201, 0.192

**C[Si](C)(C)[C@H]1CSC[C@@H]2CN(C(N)=O)S[C@@]21OC(F)(F)F, C11H19F3N2O2S2Si**

40
C[Si](C)(C)[C@H]1CSC[C@@H]2CN(C(N)=O)S[C@@]21OC(F)(F)F C11H19F3N2O2S2Si
H -3.0659 -0.0791 2.8459
C 2.9109 2.2867 -0.6998
H 1.2384 -1.9521 -2.2167
C -1.6635 -1.4596 -0.9964
H -0.7323 -3.4932 2.1335
C 1.9449 0.7473 -2.3528
C 0.5628 0.0912 -2.0815
H -2.3826 -3.2173 1.5774
F -1.1885 3.0593 0.3266
H -2.3732 1.0755 1.7098
H 1.1105 -1.0884 2.8575
C -0.4841 -1.1888 -0.0619
H -2.2791 -0.5703 -1.1050
H 0.7637 -1.2344 -3.7535
H -3.3830 -0.2492 1.1246
H -1.9421 -2.8480 3.2389
F -0.0747 2.8135 -1.4942
O -0.1129 1.2212 0.0720
H -2.2926 -2.2524 -0.5936
H 3.2252 3.4485 0.8898
C 0.3673 -0.0171 -0.5499
H 2.7426 1.8509 1.2960
H -0.1640 -0.5109 3.9276
N 3.1500 2.4823 0.6296
H 0.1591 -2.0763 -0.0819
Si -1.1152 -1.0711 1.7392
C -2.6204 0.0248 1.8546
C 0.5069 -1.3008 -2.6970
H 0.4960 0.5596 2.6877
S -1.1446 -2.0343 -2.6449
C 0.2131 -0.4699 2.9036
S 2.0801 -0.1982 0.0330
H -0.2352 0.6819 -2.5260
H 2.5493 0.0769 -2.9640
O 3.0316 3.1548 -1.5378
N 2.6160 0.9644 -1.0713
C -1.5867 -2.8186 2.2075
F -1.8933 1.7120 -1.1974
H 1.8637 1.7075 -2.8525
C -0.7983 2.1716 -0.5768

Rotational constants (GHz): 0.328, 0.224, 0.203

**CC(=O)CSC(=O)C[C@H]1CO1, C7H10O3S**

21
CC(=O)CSC(=O)C[C@H]1CO1 C7H10O3S
H 0.3505 -2.7385 0.8980
H -1.8535 0.2081 -2.5805
C -0.1830 2.6799 -2.0550
C 0.6774 -0.9342 -0.2374
O 0.6475 -1.9288 3.3521
H -0.3145 3.6223 -1.5332
C -0.4364 -1.1104 2.8887
C -0.8329 1.5681 -1.2813
C -0.9171 0.2347 -2.0210
H -1.2678 -1.6549 2.4597
C 1.0104 -1.8717 0.8963
O 1.4132 -0.0493 -0.6078
H 0.8796 2.4514 -2.1468
H -0.6886 -0.2782 3.5312
O -1.2731 1.7100 -0.1673
H 2.0420 -2.2013 0.7773
C 0.8474 -1.1236 2.1964
H -0.5947 2.7430 -3.0626
S -0.9343 -1.1797 -0.9213
H 1.5204 -0.2862 2.3383
H -0.0923 0.1391 -2.7238

Rotational constants (GHz): 1.726, 0.553, 0.522